Computed deprotonation enthalpies (gas phase, 298.15 K, ±0.02 eV)

O=[N+]([O-])C1CCC(F)CC1:

| ion formed | atom | deprotonation enthalpy (eV) |
| --- | --- | --- |
| O=[N+]([O-])[C-]1CCC(F)CC1 | C | 15.280 |

CC(=O)c1cc(C(N)=O)cc(C(C)=O)n1:

| ion formed | atom | deprotonation enthalpy (eV) |
| --- | --- | --- |
| CC(=O)c1cc(C([NH-])=O)cc(C(C)=O)n1 | N | 14.844 |
| [CH2-]C(=O)c1cc(C(N)=O)cc(C(C)=O)n1 | C | 15.195 |

CC(C)N1CCN(CO)CC1:

| ion formed | atom | deprotonation enthalpy (eV) |
| --- | --- | --- |
| CC(C)N1CCN(C[O-])CC1 | O | 16.054 |

CC(C)c1c[nH]c2cc(F)ccc12:

| ion formed | atom | deprotonation enthalpy (eV) |
| --- | --- | --- |
| CC(C)c1c[n-]c2cc(F)ccc12 | N | 15.002 |